# Geometry (calculated, isolated molecules, Å, at the energy minimum)

## NCC/C=C\CC1CC1, C8H15N

Rotational constants (GHz): 2.512, 0.942, 0.763

24
NCC/C=C\CC1CC1
N 1.22 -1.90 -0.44
C 1.09 -1.70 -1.88
C 0.47 -0.34 -2.16
C -0.95 -0.28 -1.67
C -1.43 0.47 -0.67
C -0.69 1.45 0.19
C -0.84 1.14 1.66
C 0.18 1.66 2.62
C 0.12 0.18 2.31
H 0.30 -1.84 -0.01
H 1.58 -2.82 -0.23
H 0.49 -2.48 -2.37
H 2.09 -1.74 -2.31
H 1.08 0.43 -1.70
H 0.48 -0.17 -3.24
H -1.64 -0.94 -2.18
H -2.49 0.37 -0.45
H 0.37 1.45 -0.06
H -1.07 2.45 -0.01
H -1.86 1.11 2.01
H -0.15 1.98 3.60
H 1.01 2.22 2.22
H 0.90 -0.23 1.69
H -0.26 -0.48 3.07

## C=CC/C=C\COC(C)=O, C8H12O2

Rotational constants (GHz): 3.159, 0.626, 0.576

22
C=CC/C=C\COC(C)=O
C 2.65 1.89 1.59
C 1.50 1.51 2.15
C 0.64 0.37 1.69
C 1.28 -0.50 0.65
C 0.99 -0.53 -0.65
C -0.01 0.33 -1.34
O -1.06 -0.48 -1.92
C -2.06 -0.80 -1.09
C -3.04 -1.72 -1.77
O -2.15 -0.40 0.04
H 3.21 2.73 1.98
H 3.06 1.37 0.73
H 1.13 2.06 3.00
H -0.32 0.75 1.34
H 0.40 -0.25 2.56
H 2.06 -1.16 1.01
H 1.53 -1.23 -1.29
H 0.44 0.83 -2.20
H -0.45 1.07 -0.68
H -3.94 -1.79 -1.17
H -2.59 -2.70 -1.87
H -3.27 -1.36 -2.77

## CSc1cccc(C(=O)COC(C)=O)c1, C11H12O3S

Rotational constants (GHz): 1.189, 0.239, 0.209

27
CSc1cccc(C(=O)COC(C)=O)c1
C 4.00 -1.21 1.42
S 3.06 -2.71 1.74
C 1.47 -2.30 1.11
C 0.48 -3.28 1.23
C -0.80 -3.05 0.76
C -1.12 -1.83 0.16
C -0.14 -0.85 0.04
C -0.41 0.47 -0.59
O 0.44 1.33 -0.67
C -1.80 0.70 -1.18
O -1.89 1.98 -1.76
C -1.98 3.00 -0.87
C -1.88 4.32 -1.55
O -2.12 2.81 0.31
C 1.16 -1.08 0.52
H 4.06 -1.00 0.36
H 5.00 -1.41 1.80
H 3.58 -0.36 1.96
H 0.72 -4.23 1.69
H -1.56 -3.81 0.85
H -2.12 -1.66 -0.20
H -2.55 0.58 -0.40
H -1.98 -0.01 -1.98
H -2.14 5.11 -0.85
H -0.85 4.45 -1.89
H -2.53 4.35 -2.42
H 1.88 -0.29 0.41

## CS(=O)(=O)C1=CCCC1, C6H10O2S

Rotational constants (GHz): 2.843, 0.987, 0.891

19
CS(=O)(=O)C1=CCCC1
C -2.31 0.79 -1.17
S -1.15 1.58 -0.11
O -1.79 1.79 1.16
O -0.58 2.68 -0.83
C 0.09 0.37 0.12
C 1.34 0.51 -0.33
C 2.21 -0.62 0.15
C 1.18 -1.66 0.64
C -0.10 -0.86 0.97
H -1.84 0.58 -2.13
H -3.13 1.49 -1.29
H -2.66 -0.13 -0.70
H 1.68 1.36 -0.90
H 2.85 -1.01 -0.64
H 2.86 -0.27 0.95
H 0.97 -2.36 -0.16
H 1.54 -2.23 1.50
H -1.00 -1.42 0.73
H -0.16 -0.58 2.02

## CC(=O)O/C=C/C=N/CO, C6H9NO3

Rotational constants (GHz): 6.470, 0.361, 0.349

19
CC(=O)O/C=C/C=N/CO
C 1.09 -4.20 -0.64
C 1.32 -2.86 -0.01
O 2.23 -2.56 0.71
O 0.33 -1.99 -0.38
C 0.41 -0.72 0.11
C -0.53 0.17 -0.20
C -0.45 1.53 0.31
N -1.33 2.40 0.03
C -1.16 3.72 0.60
O -1.17 4.69 -0.42
H 0.14 -4.60 -0.31
H 1.90 -4.87 -0.37
H 1.04 -4.09 -1.73
H 1.26 -0.52 0.74
H -1.37 -0.08 -0.84
H 0.40 1.76 0.96
H -1.97 3.88 1.31
H -0.20 3.83 1.11
H -1.93 4.49 -0.98

## CC(=O)O/C=C\C=N\CO, C6H9NO3

Rotational constants (GHz): 3.786, 0.439, 0.402

19
CC(=O)O/C=C\C=N\CO
C 0.82 -2.85 2.12
C 1.72 -1.77 1.60
O 2.88 -1.64 1.83
O 1.00 -0.92 0.79
C 1.69 0.13 0.23
C 1.05 1.01 -0.54
C -0.37 0.95 -0.84
N -0.91 1.83 -1.59
C -2.33 1.68 -1.84
O -3.01 2.87 -1.53
H 0.39 -3.40 1.29
H 1.39 -3.52 2.75
H 0.01 -2.40 2.68
H 2.74 0.17 0.47
H 1.62 1.83 -0.96
H -0.95 0.13 -0.41
H -2.79 0.90 -1.24
H -2.44 1.43 -2.90
H -2.49 3.59 -1.91